## Geometry, computed (isolated molecules, Å, at the energy minimum)

19
C7H8O4
O -2.393 1.876 -0.727
H 0.195 1.761 2.467
H 3.151 -0.863 0.593
H -1.108 -0.751 1.289
O 2.576 -0.267 0.097
H 1.027 0.483 -1.711
H -0.543 0.336 3.386
H -0.902 -1.784 -1.056
O 1.351 -2.144 0.014
C -0.610 0.213 1.289
C -1.589 1.003 -0.843
C 0.494 -0.123 -0.979
C -0.620 -0.917 -1.651
C -0.301 0.800 2.442
O -1.728 -0.009 -1.735
C -0.298 0.817 -0.049
H 0.183 1.783 0.083
C 1.490 -0.979 -0.251
H -0.375 -1.235 -2.659

Structure: C=C[C@@H]1C(=O)OC[C@@H]1C(=O)O

19
C7H8O4
O -3.036 -0.340 0.818
O -2.024 1.449 -0.072
C -0.678 1.873 -0.317
H -0.286 -0.011 1.625
H 1.100 -1.865 -0.932
O 1.925 1.265 1.083
C -0.502 -1.775 0.450
H 0.385 -3.476 -0.395
C 0.150 0.586 -0.381
C 1.581 0.827 0.017
H -1.217 -2.343 1.033
H 0.104 0.155 -1.379
H -0.346 2.503 0.508
O 2.446 0.504 -0.961
H 3.331 0.687 -0.618
H -0.672 2.437 -1.244
C 0.373 -2.399 -0.334
C -2.033 0.214 0.486
C -0.602 -0.292 0.613

Structure: C=C[C@@H]1C(=O)OC[C@H]1C(=O)O

18
C6H7ClN2OS
C -1.014 3.130 -0.714
H 1.102 -3.136 -0.473
S 0.673 -0.661 2.048
H 2.186 -3.752 1.874
O -2.404 1.197 -1.001
C 1.069 -2.517 0.409
Cl 0.210 -1.044 -2.218
C 1.648 -2.840 1.660
N 1.517 -1.946 2.622
H -1.383 -0.827 -0.525
C 0.466 -1.289 0.471
C -1.320 1.657 -0.721
H -1.938 3.681 -0.578
H -0.583 3.402 -1.678
C -0.332 -0.556 -0.557
H -0.304 3.392 0.068
N -0.255 0.848 -0.369
H 0.662 1.260 -0.320

Structure: CC(=O)N[C@@H](Cl)c1ccns1